Conformers, calculated (isolated molecules, atoms numbered as in the SMILES, hydrogens last, from a machine-learned potential, ±0.004 eV):

C#CO[C@@H]1OCC[C@@H]1F:

conformer,shape,relative energy (eV)
1,C2-O3-C4-O5 -70°,0.000
2,C2-O3-C4-O5 -149°,0.042
3,C2-O3-C4-O5 47°,0.048
4,C2-O3-C4-O5 42°,0.094

CC(C)[C@@H]1CC[C@@H](C(=O)O)[C@@H](C2CC2)C1:

conformer,shape,relative energy (eV)
1,C1-C2-C4-C5 -66°; C6-C7-C8-O9 14°; C7-C8-O10-H29 -179°; C7-C11-C12-C13 -91°; C2 on C4 equatorial; C8 on C7 equatorial; C12 on C11 axial,0.000
2,C1-C2-C4-C5 179°; C6-C7-C8-O9 -167°; C7-C8-O10-H29 179°; C7-C11-C12-C13 -158°; C2 on C4 equatorial; C8 on C7 equatorial; C12 on C11 axial,0.026
3,C1-C2-C4-C5 55°; C6-C7-C8-O9 -165°; C7-C8-O10-H29 178°; C7-C11-C12-C13 -158°; C2 on C4 equatorial; C8 on C7 equatorial; C12 on C11 axial,0.033
4,C1-C2-C4-C5 180°; C6-C7-C8-O9 99°; C7-C8-O10-H29 177°; C7-C11-C12-C13 -148°; C2 on C4 axial; C8 on C7 axial; C12 on C11 equatorial,0.066
5,C1-C2-C4-C5 -180°; C6-C7-C8-O9 -103°; C7-C8-O10-H29 -178°; C7-C11-C12-C13 -76°; C2 on C4 axial; C8 on C7 axial; C12 on C11 equatorial,0.139

CC(C)[C@@H]1CC[C@H](C(=O)O)[C@H](C2CC2)C1:

conformer,shape,relative energy (eV)
1,C1-C2-C4-C5 178°; C6-C7-C8-O9 -105°; C7-C8-O10-H29 -178°; C7-C11-C12-C13 77°; C2 on C4 equatorial; C8 on C7 axial; C12 on C11 equatorial,0.000
2,C1-C2-C4-C5 67°; C6-C7-C8-O9 -100°; C7-C8-O10-H29 -178°; C7-C11-C12-C13 147°; C2 on C4 equatorial; C8 on C7 axial; C12 on C11 equatorial,0.001
3,C1-C2-C4-C5 68°; C6-C7-C8-O9 -57°; C7-C8-O10-H29 180°; C7-C11-C12-C13 -162°; C2 on C4 equatorial; C8 on C7 axial; C12 on C11 equatorial,0.070
4,C1-C2-C4-C5 -67°; C6-C7-C8-O9 -57°; C7-C8-O10-H29 180°; C7-C11-C12-C13 -163°; C2 on C4 equatorial; C8 on C7 axial; C12 on C11 equatorial,0.071
5,C1-C2-C4-C5 67°; C6-C7-C8-O9 100°; C7-C8-O10-H29 178°; C7-C11-C12-C13 147°; C2 on C4 equatorial; C8 on C7 axial; C12 on C11 equatorial,0.074

CC#C/C=C/C=C/C=C/c1ccccc1:

conformer,shape,relative energy (eV)
1,C4-C5-C6-C7 180°; C6-C7-C8-C9 179°; C8-C9-C10-C11 0°,0.000
2,C4-C5-C6-C7 -179°; C6-C7-C8-C9 25°; C8-C9-C10-C11 -169°,0.144
3,C4-C5-C6-C7 26°; C6-C7-C8-C9 28°; C8-C9-C10-C11 12°,0.285